## Computed electron affinities of radicals (isolated molecules, 298.15 K, ±0.5 kcal/mol)

radical: anion | electron affinity (kcal/mol)
CC(C)c1cc(S)nc(C[NH])c1: CC(C)c1cc(S)nc(C[NH-])c1 | 26.4
CC(=O)CC(=O)[CH]N: CC(=O)CC(=O)[CH-]N | 34.4
[CH2]C(=O)CC(=O)CN: [CH2-]C(=O)CC(=O)CN | 54.9
CC(C)(C)c1cccc(C=CCC[O])c1: CC(C)(C)c1cccc(C=CCC[O-])c1 | 55.0
[CH2]S(=O)(=O)c1csc(C(C)C)n1: [CH2-]S(=O)(=O)c1csc(C(C)C)n1 | 55.9
CC(C)c1cc([S])nc(CN)c1: CC(C)c1cc([S-])nc(CN)c1 | 62.1
CC(=O)[CH]C(=O)CN: CC(=O)[CH-]C(=O)CN | 68.1
NC(=O)c1ccc2c(c1)[N]C=C2Br: NC(=O)c1ccc2c(Br)c[n-]c2c1 | 69.9
[O]B(O)C1CC=CCC1: [O-]B(O)C1CC=CCC1 | 71.0
[NH]C(=O)c1ccc2c(Br)c[nH]c2c1: [NH-]C(=O)c1ccc2c(Br)c[nH]c2c1 | 71.4